Computed conformers (gas phase, atoms numbered as in the SMILES, hydrogens last, machine-learned potential, ±0.4 kJ/mol):

CC(=O)C[C@H](N)C(=O)NC[S@](C)=O

conformer,shape,relative energy (kJ/mol)
1,C1-C2-C4-C5 -171°; C2-C4-C5-N6 -160°; C4-C5-N6-H20 170°; C4-C5-C7-O8 99°; C5-C7-N9-C10 163°; hydrogen bond N9-H···O3 1.97 Å,0.00
2,C1-C2-C4-C5 177°; C2-C4-C5-N6 -65°; C4-C5-N6-H20 -51°; C4-C5-C7-O8 -30°; C5-C7-N9-C10 -150°; hydrogen bond N9-H···N6 2.07 Å,9.24
3,C1-C2-C4-C5 -178°; C2-C4-C5-N6 -67°; C4-C5-N6-H20 -45°; C4-C5-C7-O8 -36°; C5-C7-N9-C10 174°; hydrogen bond N9-H···N6 2.12 Å,12.60
4,C1-C2-C4-C5 174°; C2-C4-C5-N6 67°; C4-C5-N6-H20 165°; C4-C5-C7-O8 -44°; C5-C7-N9-C10 173°; hydrogen bond N6-H···O3 2.30 Å,12.79
5,C1-C2-C4-C5 179°; C2-C4-C5-N6 -157°; C4-C5-N6-H20 -81°; C4-C5-C7-O8 98°; C5-C7-N9-C10 -179°; hydrogen bond N9-H···O3 2.10 Å,17.46

CC(=O)C[C@H](N)C(=O)NC[S@@](C)=O

conformer,shape,relative energy (kJ/mol)
1,C1-C2-C4-C5 -172°; C2-C4-C5-N6 -159°; C4-C5-N6-H20 167°; C4-C5-C7-O8 98°; C5-C7-N9-C10 161°; hydrogen bond N9-H···O3 1.97 Å,0.00
2,C1-C2-C4-C5 -172°; C2-C4-C5-N6 -158°; C4-C5-N6-H20 -78°; C4-C5-C7-O8 100°; C5-C7-N9-C10 161°; hydrogen bond N9-H···O3 1.98 Å,0.13
3,C1-C2-C4-C5 152°; C2-C4-C5-N6 69°; C4-C5-N6-H20 74°; C4-C5-C7-O8 -30°; C5-C7-N9-C10 176°; hydrogen bond N6-H···O3 2.23 Å,2.63
4,C1-C2-C4-C5 158°; C2-C4-C5-N6 68°; C4-C5-N6-H20 -40°; C4-C5-C7-O8 -37°; C5-C7-N9-C10 -174°; hydrogen bond N6-H···O3 2.23 Å; hydrogen bond N9-H···N6 2.14 Å,3.88
5,C1-C2-C4-C5 -179°; C2-C4-C5-N6 -67°; C4-C5-N6-H20 -45°; C4-C5-C7-O8 -35°; C5-C7-N9-C10 179°; hydrogen bond N9-H···N6 2.13 Å,6.26

CC(=O)C[C@H](N)C(=O)NC[Si](C)(C)C

conformer,shape,relative energy (kJ/mol)
1,C1-C2-C4-C5 144°; C2-C4-C5-N6 70°; C4-C5-N6-H21 75°; C4-C5-C7-O8 -30°; C5-C7-N9-C10 -178°; hydrogen bond N6-H···O3 2.21 Å; hydrogen bond N9-H···N6 2.15 Å,0.00
2,C1-C2-C4-C5 -173°; C2-C4-C5-N6 -162°; C4-C5-N6-H21 -80°; C4-C5-C7-O8 89°; C5-C7-N9-C10 172°; hydrogen bond N9-H···O3 2.16 Å,6.20
3,C1-C2-C4-C5 -172°; C2-C4-C5-N6 -68°; C4-C5-N6-H21 170°; C4-C5-C7-O8 -72°; C5-C7-N9-C10 -175°; hydrogen bond N6-H···O3 2.25 Å,7.80
4,C1-C2-C4-C5 178°; C2-C4-C5-N6 -66°; C4-C5-N6-H21 71°; C4-C5-C7-O8 -34°; C5-C7-N9-C10 179°; hydrogen bond N9-H···N6 2.14 Å,7.97
5,C1-C2-C4-C5 -171°; C2-C4-C5-N6 -67°; C4-C5-N6-H21 170°; C4-C5-C7-O8 -75°; C5-C7-N9-C10 -179°; hydrogen bond N6-H···O3 2.23 Å,9.59

CC(=O)CCNC(=O)[C@H](C)N

conformer,shape,relative energy (kJ/mol)
1,C1-C2-C4-C5 -178°; C2-C4-C5-N6 -63°; C4-C5-N6-C7 -78°; C5-N6-C7-O8 -10°; N6-C7-C9-C10 -89°,0.00
2,C1-C2-C4-C5 -168°; C2-C4-C5-N6 -178°; C4-C5-N6-C7 -72°; C5-N6-C7-O8 -1°; N6-C7-C9-C10 141°,2.97
3,C1-C2-C4-C5 177°; C2-C4-C5-N6 -63°; C4-C5-N6-C7 -79°; C5-N6-C7-O8 -8°; N6-C7-C9-C10 -93°,3.42
4,C1-C2-C4-C5 -94°; C2-C4-C5-N6 175°; C4-C5-N6-C7 -79°; C5-N6-C7-O8 0°; N6-C7-C9-C10 103°,4.90
5,C1-C2-C4-C5 82°; C2-C4-C5-N6 56°; C4-C5-N6-C7 -89°; C5-N6-C7-O8 -9°; N6-C7-C9-C10 -96°,7.79

CC(=O)CCNC(=O)[C@H](N)B(O)O

conformer,shape,relative energy (kJ/mol)
1,C1-C2-C4-C5 -94°; C2-C4-C5-N6 175°; C4-C5-N6-C7 -79°; C5-N6-C7-O8 -3°; N6-C7-C9-N10 2°; hydrogen bond N6-H···N10 2.15 Å; hydrogen bond N10-H···O12 2.29 Å; hydrogen bond O13-H···O8 1.90 Å,0.00
2,C1-C2-C4-C5 172°; C2-C4-C5-N6 -65°; C4-C5-N6-C7 -80°; C5-N6-C7-O8 -2°; N6-C7-C9-N10 173°; hydrogen bond N6-H···O12 2.26 Å; hydrogen bond N10-H···O8 2.08 Å; hydrogen bond O13-H···N10 2.06 Å,6.16
3,C1-C2-C4-C5 -96°; C2-C4-C5-N6 175°; C4-C5-N6-C7 -79°; C5-N6-C7-O8 -1°; N6-C7-C9-N10 -4°; hydrogen bond N6-H···N10 2.15 Å; hydrogen bond O13-H···O8 1.85 Å,21.70

CC(=O)CCNC(=O)[C@H](N)C#N

conformer,shape,relative energy (kJ/mol)
1,C1-C2-C4-C5 177°; C2-C4-C5-N6 -64°; C4-C5-N6-C7 -77°; C5-N6-C7-O8 -5°; N6-C7-C9-N10 -18°,0.00
2,C1-C2-C4-C5 180°; C2-C4-C5-N6 65°; C4-C5-N6-C7 84°; C5-N6-C7-O8 4°; N6-C7-C9-N10 -13°,1.11
3,C1-C2-C4-C5 -89°; C2-C4-C5-N6 -53°; C4-C5-N6-C7 88°; C5-N6-C7-O8 17°; N6-C7-C9-N10 32°,3.23
4,C1-C2-C4-C5 176°; C2-C4-C5-N6 -62°; C4-C5-N6-C7 -83°; C5-N6-C7-O8 -3°; N6-C7-C9-N10 -151°,3.74